# Conformers, computed (gas phase, atoms numbered as in the SMILES, hydrogens last, from a machine-learned potential, ±0.004 eV)

## O=C/C=C/Cc1ccc(F)cc1

| conformer | shape | energy above the lowest (eV) |
| --- | --- | --- |
| 1 | O1-C2-C3-C4 180°; C3-C4-C5-C6 0°; C4-C5-C6-C7 -89° | 0.000 |
| 2 | O1-C2-C3-C4 -178°; C3-C4-C5-C6 122°; C4-C5-C6-C7 -56° | 0.009 |
| 3 | O1-C2-C3-C4 -180°; C3-C4-C5-C6 -119°; C4-C5-C6-C7 -100° | 0.011 |
| 4 | O1-C2-C3-C4 0°; C3-C4-C5-C6 0°; C4-C5-C6-C7 -89° | 0.076 |
| 5 | O1-C2-C3-C4 0°; C3-C4-C5-C6 -121°; C4-C5-C6-C7 -103° | 0.104 |

## O[C@H]([C@H]1CCCCCN1)[C@]12CCCC[C@@H]1NCC2

| conformer | shape | energy above the lowest (eV) |
| --- | --- | --- |
| 1 | H19-O1-C2-C3 -44°; O1-C2-C3-C4 -54°; O1-C2-C10-C11 -67°; C2 on C10 axial; C18 on C10 equatorial; N16 on C15 equatorial; hydrogen bond O1-H···N9 2.26 Å | 0.000 |
| 2 | H19-O1-C2-C3 -171°; O1-C2-C3-C4 43°; O1-C2-C10-C11 100°; C2 on C10 axial; C18 on C10 equatorial; N16 on C15 equatorial; hydrogen bond O1-H···N16 2.16 Å | 0.062 |
| 3 | H19-O1-C2-C3 -166°; O1-C2-C3-C4 50°; O1-C2-C10-C11 92°; C2 on C10 axial; C18 on C10 equatorial; N16 on C15 equatorial; hydrogen bond O1-H···N16 2.30 Å | 0.110 |
| 4 | H19-O1-C2-C3 -63°; O1-C2-C3-C4 -59°; O1-C2-C10-C11 -68°; C2 on C10 axial; C18 on C10 equatorial; N16 on C15 equatorial | 0.118 |
| 5 | H19-O1-C2-C3 73°; O1-C2-C3-C4 -55°; O1-C2-C10-C11 -63°; C2 on C10 axial; C18 on C10 equatorial; N16 on C15 equatorial | 0.151 |

## O[C@H]([C@H]1CCCCCN1)[C@@]12CCCC[C@H]1NCC2

| conformer | shape | energy above the lowest (eV) |
| --- | --- | --- |
| 1 | H19-O1-C2-C3 161°; O1-C2-C3-C4 22°; O1-C2-C10-C11 -179°; C2 on C10 axial; C18 on C10 equatorial; N16 on C15 equatorial; hydrogen bond O1-H···N16 1.83 Å | 0.000 |
| 2 | H19-O1-C2-C3 124°; O1-C2-C3-C4 55°; O1-C2-C10-C11 -148°; C2 on C10 axial; C18 on C10 equatorial; N16 on C15 equatorial; hydrogen bond O1-H···N16 1.76 Å | 0.104 |
| 3 | H19-O1-C2-C3 161°; O1-C2-C3-C4 21°; O1-C2-C10-C11 -179°; C2 on C10 axial; C18 on C10 equatorial; N16 on C15 equatorial; hydrogen bond O1-H···N16 1.83 Å | 0.138 |
| 4 | H19-O1-C2-C3 163°; O1-C2-C3-C4 21°; O1-C2-C10-C11 179°; C2 on C10 axial; C18 on C10 equatorial; N16 on C15 equatorial; hydrogen bond O1-H···N16 1.84 Å | 0.176 |

## O[C@H]([C@H]1CCCCCN1)[C@@]12CCCC[C@@H]1NCC2

| conformer | shape | energy above the lowest (eV) |
| --- | --- | --- |
| 1 | H19-O1-C2-C3 -35°; O1-C2-C3-C4 -64°; O1-C2-C10-C11 171°; hydrogen bond O1-H···N9 2.21 Å | 0.000 |
| 2 | H19-O1-C2-C3 161°; O1-C2-C3-C4 24°; O1-C2-C10-C11 175°; C2 on C10 equatorial; C18 on C10 axial; N16 on C15 equatorial; hydrogen bond O1-H···N16 1.81 Å | 0.044 |
| 3 | H19-O1-C2-C3 -72°; O1-C2-C3-C4 -67°; O1-C2-C10-C11 170°; C2 on C10 axial; C18 on C10 equatorial; N16 on C15 axial | 0.085 |
| 4 | H19-O1-C2-C3 -38°; O1-C2-C3-C4 -60°; O1-C2-C10-C11 52°; hydrogen bond O1-H···N9 2.24 Å | 0.113 |
| 5 | H19-O1-C2-C3 -37°; O1-C2-C3-C4 -60°; O1-C2-C10-C11 -69°; hydrogen bond O1-H···N9 2.24 Å | 0.113 |

## CC[C@]12N[C@H](NN)S[C@@H]1[C@H](Cc1cccc(S(C)(=O)=O)c1)CS2

| conformer | shape | energy above the lowest (eV) |
| --- | --- | --- |
| 1 | C1-C2-C3-N4 -51°; N4-C5-N6-N7 54°; C5-N6-N7-H32 87°; C9-C10-C11-C12 179°; C10-C11-C12-C13 -72° | 0.000 |
| 2 | C1-C2-C3-N4 -53°; N4-C5-N6-N7 78°; C5-N6-N7-H32 -78°; C9-C10-C11-C12 180°; C10-C11-C12-C13 106° | 0.088 |
| 3 | C1-C2-C3-N4 -58°; N4-C5-N6-N7 -53°; C5-N6-N7-H32 -162°; C9-C10-C11-C12 60°; C10-C11-C12-C13 68° | 0.101 |
| 4 | C1-C2-C3-N4 -55°; N4-C5-N6-N7 -64°; C5-N6-N7-H32 160°; C9-C10-C11-C12 178°; C10-C11-C12-C13 -72° | 0.106 |
| 5 | C1-C2-C3-N4 -56°; N4-C5-N6-N7 175°; C5-N6-N7-H32 -89°; C9-C10-C11-C12 180°; C10-C11-C12-C13 107° | 0.156 |

## CC[C@]12N[C@H](NN)S[C@@H]1[C@@H](Cc1cccc(S(C)(=O)=O)c1)CS2

| conformer | shape | energy above the lowest (eV) |
| --- | --- | --- |
| 1 | C1-C2-C3-N4 -56°; N4-C5-N6-N7 77°; C5-N6-N7-H32 37°; C9-C10-C11-C12 54°; C10-C11-C12-C13 -84° | 0.000 |
| 2 | C1-C2-C3-N4 -56°; N4-C5-N6-N7 -75°; C5-N6-N7-H32 -30°; C9-C10-C11-C12 -61°; C10-C11-C12-C13 124° | 0.024 |
| 3 | C1-C2-C3-N4 -56°; N4-C5-N6-N7 77°; C5-N6-N7-H32 -78°; C9-C10-C11-C12 178°; C10-C11-C12-C13 -104° | 0.026 |
| 4 | C1-C2-C3-N4 -56°; N4-C5-N6-N7 -169°; C5-N6-N7-H32 41°; C9-C10-C11-C12 179°; C10-C11-C12-C13 78° | 0.048 |
| 5 | C1-C2-C3-N4 -56°; N4-C5-N6-N7 -170°; C5-N6-N7-H32 -77°; C9-C10-C11-C12 180°; C10-C11-C12-C13 -102° | 0.057 |